Conformers, computed (isolated molecules, atoms numbered as in the SMILES, hydrogens last, from a machine-learned potential, ±0.4 kJ/mol):

**CO[C@@H]1CCCC[C@@H]1C#N**

conformer: shape | ΔE (kJ/mol)
- 1: C1-O2-C3-C4 -171°; O2 on C3 equatorial; C9 on C8 axial | 0.00
- 2: C1-O2-C3-C4 -84°; O2 on C3 axial; C9 on C8 equatorial | 1.05
- 3: C1-O2-C3-C4 38°; O2 on C3 equatorial; C9 on C8 axial | 9.34
- 4: C1-O2-C3-C4 -84° | 24.11
- 5: C1-O2-C3-C4 -65° | 26.30

**CO[C@@H]1CCCC[C@H]1C#N**

- 1: C1-O2-C3-C4 -69°; O2 on C3 axial; C9 on C8 axial | 0.00
- 2: C1-O2-C3-C4 -84°; O2 on C3 equatorial; C9 on C8 equatorial | 1.91
- 3: C1-O2-C3-C4 62°; O2 on C3 equatorial; C9 on C8 equatorial | 11.30
- 4: C1-O2-C3-C4 -83° | 24.78
- 5: C1-O2-C3-C4 22°; O2 on C3 axial; C9 on C8 axial | 26.97

**CO[C@@H]1CCCC[C@@H]1C(=O)O**

- 1: C1-O2-C3-C4 -69°; C7-C8-C9-O10 19°; C8-C9-O11-H25 5°; O2 on C3 equatorial; C9 on C8 axial; hydrogen bond O11-H···O2 1.74 Å | 0.00
- 2: C1-O2-C3-C4 -160°; C7-C8-C9-O10 25°; C8-C9-O11-H25 6°; O2 on C3 equatorial; C9 on C8 axial; hydrogen bond O11-H···O2 1.74 Å | 0.24
- 3: C1-O2-C3-C4 -73°; C7-C8-C9-O10 93°; C8-C9-O11-H25 -5°; O2 on C3 axial; C9 on C8 equatorial; hydrogen bond O11-H···O2 1.76 Å | 1.92
- 4: C1-O2-C3-C4 -165°; C7-C8-C9-O10 -47°; C8-C9-O11-H25 178°; O2 on C3 equatorial; C9 on C8 axial | 4.36
- 5: C1-O2-C3-C4 -70°; C7-C8-C9-O10 102°; C8-C9-O11-H25 179°; O2 on C3 equatorial; C9 on C8 axial | 12.82

**CO[C@@H]1CCCC[C@H]1C(N)=O**

- 1: C1-O2-C3-C4 -77°; C7-C8-C9-N10 -165°; C8-C9-N10-H25 -171°; O2 on C3 equatorial; C9 on C8 equatorial; hydrogen bond N10-H···O2 2.11 Å | 0.00
- 2: C1-O2-C3-C4 -78°; C7-C8-C9-N10 -134°; C8-C9-N10-H25 -168°; O2 on C3 equatorial; C9 on C8 equatorial | 0.13
- 3: C1-O2-C3-C4 63°; C7-C8-C9-N10 126°; C8-C9-N10-H25 174°; O2 on C3 equatorial; C9 on C8 equatorial; hydrogen bond N10-H···O2 1.98 Å | 6.54
- 4: C1-O2-C3-C4 -160°; C7-C8-C9-N10 -43°; C8-C9-N10-H25 -174°; O2 on C3 axial; C9 on C8 axial | 12.28